# Conformers (calculated, isolated molecules, atoms numbered as in the SMILES, hydrogens last, machine-learned potential, ±0.4 kJ/mol)

## C=C[C@@H](O/C=C/[C@@H]1CO1)[S@@](C)=O

| conformer | shape | ΔE (kJ/mol) |
| --- | --- | --- |
| 1 | C1-C2-C3-O4 1°; C2-C3-O4-C5 -88°; C3-O4-C5-C6 10°; C5-C6-C7-C8 73°; C2-C3-S10-C11 -62° | 0.0 |
| 2 | C1-C2-C3-O4 0°; C2-C3-O4-C5 -86°; C3-O4-C5-C6 180°; C5-C6-C7-C8 73°; C2-C3-S10-C11 -63° | 3.6 |
| 3 | C1-C2-C3-O4 4°; C2-C3-O4-C5 -156°; C3-O4-C5-C6 -7°; C5-C6-C7-C8 -37°; C2-C3-S10-C11 -59° | 5.0 |
| 4 | C1-C2-C3-O4 3°; C2-C3-O4-C5 -165°; C3-O4-C5-C6 -168°; C5-C6-C7-C8 -38°; C2-C3-S10-C11 -59° | 5.4 |
| 5 | C1-C2-C3-O4 118°; C2-C3-O4-C5 57°; C3-O4-C5-C6 169°; C5-C6-C7-C8 60°; C2-C3-S10-C11 -172° | 10.9 |

## CC[C@@H]1CCC=C1c1ccc(F)cc1

| conformer | shape | ΔE (kJ/mol) |
| --- | --- | --- |
| 1 | C1-C2-C3-C4 59°; C6-C7-C8-C9 156° | 0.0 |
| 2 | C1-C2-C3-C4 -73°; C6-C7-C8-C9 -21° | 0.0 |
| 3 | C1-C2-C3-C4 68°; C6-C7-C8-C9 143° | 1.7 |
| 4 | C1-C2-C3-C4 -170°; C6-C7-C8-C9 126° | 9.6 |
| 5 | C1-C2-C3-C4 61°; C6-C7-C8-C9 60° | 9.6 |

## O[C@@H](Br)C[C@@](O)(n1cncn1)[C@@]1(NCc2ccccc2)CCNC1

| conformer | shape | ΔE (kJ/mol) |
| --- | --- | --- |
| 1 | H25-O1-C2-Br3 73°; O1-C2-C4-C5 82°; C2-C4-C5-O6 -150°; C4-C5-O6-H29 -152°; C4-C5-N7-C8 -91°; hydrogen bond O6-H···N23 1.88 Å; hydrogen bond N13-H···N11 2.07 Å | 0.0 |
| 2 | H25-O1-C2-Br3 -112°; O1-C2-C4-C5 50°; C2-C4-C5-O6 -66°; C4-C5-O6-H29 138°; C4-C5-N7-C8 49°; hydrogen bond O1-H···O6 1.97 Å; hydrogen bond O6-H···N11 1.93 Å | 21.8 |
| 3 | H25-O1-C2-Br3 66°; O1-C2-C4-C5 58°; C2-C4-C5-O6 -67°; C4-C5-O6-H29 40°; C4-C5-N7-C8 -144°; hydrogen bond O6-H···O1 1.90 Å | 22.7 |
| 4 | H25-O1-C2-Br3 -115°; O1-C2-C4-C5 58°; C2-C4-C5-O6 24°; C4-C5-O6-H29 38°; C4-C5-N7-C8 -139°; hydrogen bond O1-H···N13 1.73 Å | 24.7 |
| 5 | H25-O1-C2-Br3 63°; O1-C2-C4-C5 64°; C2-C4-C5-O6 180°; C4-C5-O6-H29 -166°; C4-C5-N7-C8 -64°; hydrogen bond O6-H···N13 2.02 Å; hydrogen bond N13-H···N11 2.23 Å | 24.8 |

## O[C@@H](Br)C[C@@](O)(n1cncn1)[C@]1(NCc2ccccc2)CCNC1

| conformer | shape | ΔE (kJ/mol) |
| --- | --- | --- |
| 1 | H25-O1-C2-Br3 64°; O1-C2-C4-C5 59°; C2-C4-C5-O6 -67°; C4-C5-O6-H29 35°; C4-C5-N7-C8 -131°; hydrogen bond O6-H···O1 1.89 Å; hydrogen bond N13-H···N11 2.15 Å | 0.0 |
| 2 | H25-O1-C2-Br3 -88°; O1-C2-C4-C5 -84°; C2-C4-C5-O6 -81°; C4-C5-O6-H29 50°; C4-C5-N7-C8 -153°; hydrogen bond O1-H···N11 1.78 Å | 0.7 |
| 3 | H25-O1-C2-Br3 64°; O1-C2-C4-C5 60°; C2-C4-C5-O6 -67°; C4-C5-O6-H29 35°; C4-C5-N7-C8 -129°; hydrogen bond O6-H···O1 1.88 Å | 5.0 |
| 4 | H25-O1-C2-Br3 -75°; O1-C2-C4-C5 -73°; C2-C4-C5-O6 -110°; C4-C5-O6-H29 -158°; C4-C5-N7-C8 -125°; hydrogen bond O1-H···N11 1.83 Å; hydrogen bond O6-H···N13 2.00 Å | 8.4 |
| 5 | H25-O1-C2-Br3 -104°; O1-C2-C4-C5 46°; C2-C4-C5-O6 -69°; C4-C5-O6-H29 144°; C4-C5-N7-C8 41°; hydrogen bond O1-H···O6 2.05 Å; hydrogen bond O6-H···N11 2.00 Å | 11.6 |